Computed reaction enthalpies from bond strengths (gas phase, 298.15 K, bond dissociation enthalpies in kJ/mol, ±1.8 kJ/mol)

CC(N)C=O + hydrogen sulfide (S) -> methanethiol (CS) + NCC=O; broken C-C in CC(N)C=O 273.5, S-H in hydrogen sulfide (S) 380.5; formed C-S in methanethiol (CS) 311.1, C-H in NCC=O 313.4; ΔH 654.0 - 624.5 = 29.5 kJ/mol

CC(S)C=O + ammonia (N) -> CC(S)C(N)=O + hydrogen ([H][H]); broken C-H in CC(S)C=O 379.2, N-H in ammonia (N) 448.6; formed C-N in CC(S)C(N)=O 416.3, H-H in hydrogen ([H][H]) 435.4; ΔH 827.8 - 851.7 = -23.9 kJ/mol

CCC(C=O)CC(=O)O + ammonia (N) -> CCC(CC(=O)O)C(N)=O + hydrogen ([H][H]); broken C-H in CCC(C=O)CC(=O)O 376.7, N-H in ammonia (N) 448.6; formed C-N in CCC(CC(=O)O)C(N)=O 417.8, H-H in hydrogen ([H][H]) 435.4; ΔH 825.3 - 853.2 = -27.9 kJ/mol